Conformers, calculated (isolated molecules, atoms numbered as in the SMILES, hydrogens last, ±0.4 kJ/mol):

CC[C@]12CCC[C@@]1(/C=N\O)OCN2

conformer: shape | relative energy (kJ/mol)
- 1: C1-C2-C3-C4 -57°; C6-C7-C8-N9 -54°; C8-N9-O10-H26 180° | 0.0
- 2: C1-C2-C3-C4 -68°; C6-C7-C8-N9 -44°; C8-N9-O10-H26 179° | 6.8
- 3: C1-C2-C3-C4 -69°; C6-C7-C8-N9 156°; C8-N9-O10-H26 -17°; hydrogen bond O10-H···O11 1.76 Å | 13.8

C#CC/C(O)=C/c1ccco1

- 1: C2-C3-C4-O5 -180°; C3-C4-O5-H15 -180°; C4-C6-C7-C8 180° | 0.0
- 2: C2-C3-C4-O5 66°; C3-C4-O5-H15 -179°; C4-C6-C7-C8 -180° | 6.4
- 3: C2-C3-C4-O5 180°; C3-C4-O5-H15 -171°; C4-C6-C7-C8 31° | 12.3
- 4: C2-C3-C4-O5 45°; C3-C4-O5-H15 -21°; C4-C6-C7-C8 2° | 14.9
- 5: C2-C3-C4-O5 -67°; C3-C4-O5-H15 -172°; C4-C6-C7-C8 31° | 17.9